Calculated geometry (isolated molecules, Å, at the energy minimum):

CC[C@@H](O)c1ccccc1, C9H12O:

22
CC[C@@H](O)c1ccccc1 C9H12O
C -0.9026 0.7750 -1.0084
H -0.8463 0.4012 -2.0231
C -0.0890 -1.4742 -0.2087
H -1.6724 -2.2711 0.5979
H 1.6161 -1.3795 1.0623
C -0.6457 0.4217 1.3540
C -1.3093 2.0850 -0.7723
C -0.5639 -0.0652 0.0485
H 3.3062 -0.9518 -0.7438
H -1.1180 2.0941 2.6079
C -1.3872 2.5629 0.5298
C 1.4051 -1.6353 0.0223
H -1.5686 2.7269 -1.6026
H 2.0356 -1.0284 -1.9596
C -1.0559 1.7270 1.5931
H -1.7076 3.5778 0.7174
C 2.2449 -0.7846 -0.9173
H -0.3938 -0.2320 2.1782
O -0.7247 -2.4094 0.6570
H 2.0434 0.2767 -0.7760
H 1.6430 -2.6924 -0.1031
H -0.3093 -1.7244 -1.2535

Rotational constants (GHz): 2.240, 0.934, 0.823

CC[C@@H]([SiH3])c1ccccc1, C9H14Si:

24
CC[C@@H]([SiH3])c1ccccc1 C9H14Si
C 0.0041 2.0641 -0.1593
H 0.5447 -3.7020 2.0154
H 1.9851 0.5694 -2.3053
H 0.1058 -0.6026 -3.2469
C 0.3623 -2.8080 1.4366
H -1.4377 0.7941 -1.1119
C -0.3666 0.7603 -0.8842
H 1.9380 -0.0011 0.3821
H -1.6779 -3.3071 0.9935
H -0.5156 3.2018 1.6123
H 0.2218 1.7997 -3.3761
H 1.0737 2.0705 0.0630
C 1.1386 -0.7186 0.5153
H 2.3466 -2.0322 1.7000
C -0.7876 2.2662 1.1255
C -1.1153 -1.4310 0.1221
Si 0.5261 0.6209 -2.5358
H -0.1703 2.9054 -0.8338
H -0.6052 1.4529 1.8270
H -2.0904 -1.2618 -0.3171
C 1.3729 -1.8689 1.2596
H -1.8579 2.2925 0.9173
C -0.8836 -2.5853 0.8627
C -0.1117 -0.4791 -0.0620

Rotational constants (GHz): 1.624, 0.793, 0.675